Computed geometry (isolated molecules, Å, at the energy minimum):

16
C4H5F3N4
H 1.9061 -1.0058 0.7386
N 0.4660 0.7200 1.4658
N 0.1089 -0.8833 -0.2740
H 1.6570 -2.2708 -0.4730
C -0.1908 1.8052 1.8242
C 1.5361 -1.2165 -0.2567
C -0.2455 0.2924 0.3870
C -0.5727 -1.1772 -1.4719
H -1.9103 2.7435 1.0080
F -0.1627 -2.3585 -1.9371
N -1.2286 2.0078 1.0072
H 2.0975 -0.6237 -0.9813
F -1.8826 -1.2408 -1.2899
N -1.2814 1.0426 0.0557
F -0.3483 -0.2846 -2.4530
H 0.0514 2.4499 2.6504

Structure: CN(c1nc[nH]n1)C(F)(F)F